Bond dissociation enthalpy by substituent, computed (gas phase, 298.15 K, machine-learned potential, ±2 kJ/mol):

{"substituent": "hydroxy", "molecule": "O=CN(CO)COC(F)(F)F", "product": "O=CN([CH]O)COC(F)(F)F + [H]", "bond_dissociation_enthalpy_kj_per_mol": 394}
{"substituent": "cyclobutyl", "molecule": "O=CN(COC(F)(F)F)CC1CCC1", "product": "O=CN([CH]C1CCC1)COC(F)(F)F + [H]", "bond_dissociation_enthalpy_kj_per_mol": 394}
{"substituent": "methyl", "molecule": "CCN(C=O)COC(F)(F)F", "product": "C[CH]N(C=O)COC(F)(F)F + [H]", "bond_dissociation_enthalpy_kj_per_mol": 396}
{"substituent": "H", "molecule": "CN(C=O)COC(F)(F)F", "product": "[CH2]N(C=O)COC(F)(F)F + [H]", "bond_dissociation_enthalpy_kj_per_mol": 401}
{"substituent": "bromo", "molecule": "O=CN(CBr)COC(F)(F)F", "product": "O=CN([CH]Br)COC(F)(F)F + [H]", "bond_dissociation_enthalpy_kj_per_mol": 409}